Computed forces (±9 kJ/mol/nm), one bond to hydrogen stretched or pressed. Atoms in the order of the SMILES, hydrogens last

molecule                          bond     relaxed length (nm)  length (nm)  force on H, away from its neighbour (kJ/mol/nm)  energy above the relaxed shape (kJ/mol)
C[S@](=O)COC(=O)/C=C/C(C)(C)C     C1–H14   0.1086               0.1000       3665                                             14.7
CC(=O)/C=N/OC(=O)C[C@H]1CO1       C4–H16   0.1085               0.1302       -3933                                            52.3
CC(=O)N[C@H]1C(=O)N[C@H]1OC(C)=O  C12–H21  0.1084               0.1191       -2653                                            15.8